Computed conformers (gas phase, atoms numbered as in the SMILES, hydrogens last, from a machine-learned potential, ±0.1 kcal/mol)

N#Cc1ccc([C@@H](O)/C=C\C(=O)F)cc1:

| conformer | shape | ΔE (kcal/mol) |
| --- | --- | --- |
| 1 | C5-C6-C7-O8 142°; C6-C7-O8-H19 -62°; C6-C7-C9-C10 95°; C9-C10-C11-O12 -9° | 0.00 |
| 2 | C5-C6-C7-O8 -8°; C6-C7-O8-H19 -164°; C6-C7-C9-C10 167°; C9-C10-C11-O12 14°; hydrogen bond O8-H···O12 2.05 Å | 0.28 |
| 3 | C5-C6-C7-O8 157°; C6-C7-O8-H19 -171°; C6-C7-C9-C10 106°; C9-C10-C11-O12 -13° | 0.41 |
| 4 | C5-C6-C7-O8 20°; C6-C7-O8-H19 62°; C6-C7-C9-C10 -70°; C9-C10-C11-O12 -13°; hydrogen bond O8-H···O12 1.91 Å | 1.88 |
| 5 | C5-C6-C7-O8 -19°; C6-C7-O8-H19 -172°; C6-C7-C9-C10 107°; C9-C10-C11-O12 175° | 2.23 |

N#Cc1ccc([C@@H](O)/C=C/C(=O)O)cc1:

| conformer | shape | ΔE (kcal/mol) |
| --- | --- | --- |
| 1 | C5-C6-C7-O8 129°; C6-C7-O8-H19 -56°; C6-C7-C9-C10 -121°; C9-C10-C11-O12 0°; C10-C11-O13-H22 -180° | 0.00 |
| 2 | C5-C6-C7-O8 169°; C6-C7-O8-H19 176°; C6-C7-C9-C10 120°; C9-C10-C11-O12 0°; C10-C11-O13-H22 180° | 0.46 |
| 3 | C5-C6-C7-O8 -13°; C6-C7-O8-H19 178°; C6-C7-C9-C10 118°; C9-C10-C11-O12 179°; C10-C11-O13-H22 180° | 0.57 |
| 4 | C5-C6-C7-O8 140°; C6-C7-O8-H19 -61°; C6-C7-C9-C10 11°; C9-C10-C11-O12 -2°; C10-C11-O13-H22 -180° | 1.00 |
| 5 | C5-C6-C7-O8 -35°; C6-C7-O8-H19 -58°; C6-C7-C9-C10 109°; C9-C10-C11-O12 -180°; C10-C11-O13-H22 -180° | 1.25 |

N#Cc1ccc([C@@H](O)/C=C\C(=O)O)cc1:

| conformer | shape | ΔE (kcal/mol) |
| --- | --- | --- |
| 1 | C5-C6-C7-O8 177°; C6-C7-O8-H19 -166°; C6-C7-C9-C10 167°; C9-C10-C11-O12 16°; C10-C11-O13-H22 -179°; hydrogen bond O8-H···O12 1.99 Å | 0.00 |
| 2 | C5-C6-C7-O8 -36°; C6-C7-O8-H19 -64°; C6-C7-C9-C10 96°; C9-C10-C11-O12 -8°; C10-C11-O13-H22 -180° | 0.52 |
| 3 | C5-C6-C7-O8 160°; C6-C7-O8-H19 -173°; C6-C7-C9-C10 105°; C9-C10-C11-O12 -11°; C10-C11-O13-H22 179° | 0.78 |
| 4 | C5-C6-C7-O8 20°; C6-C7-O8-H19 64°; C6-C7-C9-C10 -70°; C9-C10-C11-O12 -14°; C10-C11-O13-H22 -180°; hydrogen bond O8-H···O12 1.86 Å | 1.36 |

N#Cc1ccc([C@@H](O)/C=C/C(=O)S)cc1:

| conformer | shape | ΔE (kcal/mol) |
| --- | --- | --- |
| 1 | C5-C6-C7-O8 130°; C6-C7-O8-H19 -55°; C6-C7-C9-C10 -121°; C9-C10-C11-O12 -1°; C10-C11-S13-H22 180° | 0.00 |
| 2 | C5-C6-C7-O8 -52°; C6-C7-O8-H19 -55°; C6-C7-C9-C10 -120°; C9-C10-C11-O12 180°; C10-C11-S13-H22 180° | 0.62 |
| 3 | C5-C6-C7-O8 149°; C6-C7-O8-H19 -177°; C6-C7-C9-C10 -112°; C9-C10-C11-O12 2°; C10-C11-S13-H22 -180° | 0.82 |
| 4 | C5-C6-C7-O8 -91°; C6-C7-O8-H19 43°; C6-C7-C9-C10 -125°; C9-C10-C11-O12 0°; C10-C11-S13-H22 179° | 1.02 |
| 5 | C5-C6-C7-O8 -41°; C6-C7-O8-H19 -62°; C6-C7-C9-C10 11°; C9-C10-C11-O12 -4°; C10-C11-S13-H22 -180° | 1.10 |

N#Cc1ccc([C@@H](O)/C=C\C(=O)S)cc1:

| conformer | shape | ΔE (kcal/mol) |
| --- | --- | --- |
| 1 | C5-C6-C7-O8 -5°; C6-C7-O8-H19 -165°; C6-C7-C9-C10 166°; C9-C10-C11-O12 16°; C10-C11-S13-H22 -180°; hydrogen bond O8-H···O12 2.00 Å | 0.00 |
| 2 | C5-C6-C7-O8 142°; C6-C7-O8-H19 -62°; C6-C7-C9-C10 95°; C9-C10-C11-O12 -11°; C10-C11-S13-H22 180° | 0.48 |
| 3 | C5-C6-C7-O8 -33°; C6-C7-O8-H19 -64°; C6-C7-C9-C10 99°; C9-C10-C11-O12 -15°; C10-C11-S13-H22 180° | 0.48 |
| 4 | C5-C6-C7-O8 18°; C6-C7-O8-H19 64°; C6-C7-C9-C10 -67°; C9-C10-C11-O12 -18°; C10-C11-S13-H22 -179°; hydrogen bond O8-H···O12 1.87 Å | 1.34 |
| 5 | C5-C6-C7-O8 164°; C6-C7-O8-H19 73°; C6-C7-C9-C10 -88°; C9-C10-C11-O12 -2°; C10-C11-S13-H22 -179°; hydrogen bond O8-H···O12 1.77 Å | 1.57 |

N#Cc1ccc([C@@H](O)/C=C\C=O)cc1:

| conformer | shape | ΔE (kcal/mol) |
| --- | --- | --- |
| 1 | C5-C6-C7-O8 -2°; C6-C7-O8-H18 -165°; C6-C7-C9-C10 166°; C9-C10-C11-O12 19°; hydrogen bond O8-H···O12 1.99 Å | 0.00 |
| 2 | C5-C6-C7-O8 -36°; C6-C7-O8-H18 -63°; C6-C7-C9-C10 97°; C9-C10-C11-O12 -14° | 0.60 |
| 3 | C5-C6-C7-O8 155°; C6-C7-O8-H18 -174°; C6-C7-C9-C10 104°; C9-C10-C11-O12 -17° | 0.97 |
| 4 | C5-C6-C7-O8 125°; C6-C7-O8-H18 75°; C6-C7-C9-C10 -102°; C9-C10-C11-O12 12°; hydrogen bond O8-H···O12 1.78 Å | 1.47 |